**Calculated bond strengths (gas phase, 298.15 K, ±0.5 kcal/mol)**

**Sc1nccc(Br)n1**

bond: radicals formed | bond dissociation enthalpy (kcal/mol)
C-S: [SH] (sulfanyl radical) + Brc1ccn[c]n1 | 87.7
C-Br: Sc1n[c]ccn1 + [Br] (bromine atom) | 76.8
S-H: [S]c1nccc(Br)n1 + [H] (hydrogen atom) | 89.8
C-H: Sc1n[c]cc(Br)n1 + [H] (hydrogen atom) | 107.6
C-H: Sc1nc[c]c(Br)n1 + [H] (hydrogen atom) | 116.4

**CCc1cocc1C(C)=O**

C-C: [CH3] (methyl radical) + [CH2]c1cocc1C(C)=O | 79.1
C-C: [CH2]C (ethyl radical) + CC(=O)c1[c]coc1 | 110.7
C-C: CCc1[c]coc1 + C[C]=O (acetyl radical) | 106.0
C-C: CCc1cocc1[C]=O + [CH3] (methyl radical) | 84.8
C-H: [CH2]Cc1cocc1C(C)=O + [H] (hydrogen atom) | 102.0
C-H: C[CH]c1cocc1C(C)=O + [H] (hydrogen atom) | 88.7
C-H: CCc1[c]occ1C(C)=O + [H] (hydrogen atom) | 120.2
C-H: CCc1co[c]c1C(C)=O + [H] (hydrogen atom) | 118.8
C-H: [CH2]C(=O)c1cocc1CC + [H] (hydrogen atom) | 96.8

**CCNC(=O)NCS(C)(=O)=O**

C-C: [CH3] (methyl radical) + [CH2]NC(=O)NCS(C)(=O)=O | 84.8
C-N: [CH2]C (ethyl radical) + CS(=O)(=O)CNC([NH])=O | 92.7
C-N: CC[NH] + CS(=O)(=O)CN[C]=O | 97.2
C-N: CCN[C]=O + CS(=O)(=O)C[NH] | 96.6
C-N: CCNC([NH])=O + [CH2]S(C)(=O)=O | 95.1
C-S: [CH2]NC(=O)NCC + C[S](=O)=O | 67.5
C-S: CCNC(=O)NC[S](=O)=O + [CH3] (methyl radical) | 71.7
C-H: [CH2]CNC(=O)NCS(C)(=O)=O + [H] (hydrogen atom) | 102.4
C-H: C[CH]NC(=O)NCS(C)(=O)=O + [H] (hydrogen atom) | 93.6
N-H: CC[N]C(=O)NCS(C)(=O)=O + [H] (hydrogen atom) | 104.0
N-H: CCNC(=O)[N]CS(C)(=O)=O + [H] (hydrogen atom) | 105.1
C-H: CCNC(=O)N[CH]S(C)(=O)=O + [H] (hydrogen atom) | 93.3
C-H: [CH2]S(=O)(=O)CNC(=O)NCC + [H] (hydrogen atom) | 104.5

**NCNCNS(=O)(=O)c1[nH]nc(N)c1C(N)=O**

C-N: [NH2] (amino radical) + [CH2]NCNS(=O)(=O)c1[nH]nc(N)c1C(N)=O | 82.3
C-N: [CH2]N + [NH]CNS(=O)(=O)c1[nH]nc(N)c1C(N)=O | 80.8
C-N: [NH]CN + [CH2]NS(=O)(=O)c1[nH]nc(N)c1C(N)=O | 81.4
C-N: [CH2]NCN + [NH]S(=O)(=O)c1[nH]nc(N)c1C(N)=O | 89.1
N-S: [NH]CNCN + NC(=O)c1c(N)n[nH]c1[S](=O)=O | 79.7
C-S: NCNCN[S](=O)=O + NC(=O)c1[c][nH]nc1N | 90.2
C-N: NCNCNS(=O)(=O)c1[nH]n[c]c1C(N)=O + [NH2] (amino radical) | 112.0
C-C: NCNCNS(=O)(=O)c1[c]c(N)n[nH]1 + N[C]=O | 114.9
C-N: NCNCNS(=O)(=O)c1[nH]nc(N)c1[C]=O + [NH2] (amino radical) | 101.4
N-H: [NH]CNCNS(=O)(=O)c1[nH]nc(N)c1C(N)=O + [H] (hydrogen atom) | 97.9
C-H: N[CH]NCNS(=O)(=O)c1[nH]nc(N)c1C(N)=O + [H] (hydrogen atom) | 93.5
N-H: NC[N]CNS(=O)(=O)c1[nH]nc(N)c1C(N)=O + [H] (hydrogen atom) | 94.4
C-H: NCN[CH]NS(=O)(=O)c1[nH]nc(N)c1C(N)=O + [H] (hydrogen atom) | 93.1
N-H: NCNC[N]S(=O)(=O)c1[nH]nc(N)c1C(N)=O + [H] (hydrogen atom) | 104.1
N-H: NCNCNS(=O)(=O)C1=C(C(N)=O)C(N)=N[N]1 + [H] (hydrogen atom) | 86.9
N-H: [NH]c1n[nH]c(S(=O)(=O)NCNCN)c1C(N)=O + [H] (hydrogen atom) | 95.3
N-H: [NH]C(=O)c1c(N)n[nH]c1S(=O)(=O)NCNCN + [H] (hydrogen atom) | 113.7

**FCC=COCCCl**

C-F: [F] (fluorine atom) + [CH2]C=COCCCl | 97.6
C-C: [CH2]F + [CH]=COCCCl | 104.1
C-O: [CH]=CCF + [O]CCCl | 101.5
C-O: [O]C=CCF + [CH2]CCl | 63.7
C-C: [CH2]OC=CCF + [CH2]Cl | 87.0
C-Cl: [CH2]COC=CCF + [Cl] (chlorine atom) | 84.3
C-H: F[CH]C=COCCCl + [H] (hydrogen atom) | 86.2
C-H: FC[C]=COCCCl + [H] (hydrogen atom) | 111.7
C-H: FCC=[C]OCCCl + [H] (hydrogen atom) | 110.3
C-H: FCC=CO[CH]CCl + [H] (hydrogen atom) | 95.7
C-H: FCC=COC[CH]Cl + [H] (hydrogen atom) | 98.6

**CC(C)(C)c1cccnc1P(C)(C)=O**

C-C: [CH3] (methyl radical) + C[C](C)c1cccnc1P(C)(C)=O | 76.6
C-C: C[C](C)C (tert-butyl radical) + CP(C)(=O)c1[c]cccn1 | 95.4
C-P: CC(C)(C)c1[c]nccc1 + C[P](C)=O | 85.2
C-P: C[P](=O)c1ncccc1C(C)(C)C + [CH3] (methyl radical) | 85.0
C-H: [CH2]C(C)(C)c1cccnc1P(C)(C)=O + [H] (hydrogen atom) | 100.9
C-H: CC(C)(C)c1[c]ccnc1P(C)(C)=O + [H] (hydrogen atom) | 109.5
C-H: CC(C)(C)c1c[c]cnc1P(C)(C)=O + [H] (hydrogen atom) | 112.8
C-H: CC(C)(C)c1cc[c]nc1P(C)(C)=O + [H] (hydrogen atom) | 107.5
C-H: [CH2]P(C)(=O)c1ncccc1C(C)(C)C + [H] (hydrogen atom) | 102.8

**CSCN(C)C(=O)CC(F)(F)F**

C-S: [CH3] (methyl radical) + CN(C[S])C(=O)CC(F)(F)F | 75.5
C-S: C[S] + [CH2]N(C)C(=O)CC(F)(F)F | 67.3
C-N: [CH2]SC + C[N]C(=O)CC(F)(F)F | 83.5
C-N: CSC[N]C(=O)CC(F)(F)F + [CH3] (methyl radical) | 89.0
C-N: C[N]CSC + O=[C]CC(F)(F)F | 92.2
C-C: CSCN(C)[C]=O + [CH2]C(F)(F)F | 85.0
C-C: [CH2]C(=O)N(C)CSC + F[C](F)F | 94.5
C-F: CSCN(C)C(=O)C[C](F)F + [F] (fluorine atom) | 126.7
C-H: [CH2]SCN(C)C(=O)CC(F)(F)F + [H] (hydrogen atom) | 94.8
C-H: CS[CH]N(C)C(=O)CC(F)(F)F + [H] (hydrogen atom) | 92.3
C-H: [CH2]N(CSC)C(=O)CC(F)(F)F + [H] (hydrogen atom) | 94.1
C-H: CSCN(C)C(=O)[CH]C(F)(F)F + [H] (hydrogen atom) | 100.6

**COC(=O)c1ccc(C2CC2)cc1**

C-O: [CH3] (methyl radical) + [O]C(=O)c1ccc(C2CC2)cc1 | 87.2
C-O: C[O] (methoxy radical) + O=[C]c1ccc(C2CC2)cc1 | 100.3
C-C: CO[C]=O + [c]1ccc(C2CC2)cc1 | 108.8
C-C: COC(=O)c1cc[c]cc1 + [CH]1CC1 | 113.2
C-H: [CH2]OC(=O)c1ccc(C2CC2)cc1 + [H] (hydrogen atom) | 99.1
C-H: COC(=O)c1[c]cc(C2CC2)cc1 + [H] (hydrogen atom) | 113.5
C-H: COC(=O)c1c[c]c(C2CC2)cc1 + [H] (hydrogen atom) | 112.3
C-H: COC(=O)c1ccc([C]2CC2)cc1 + [H] (hydrogen atom) | 97.0
C-H: COC(=O)c1ccc(C2[CH]C2)cc1 + [H] (hydrogen atom) | 108.3